Computed conformers (isolated molecules, atoms numbered as in the SMILES, hydrogens last, ±0.004 eV)

**CS(=O)(=O)c1c(C(=O)O)cncc1C(F)F**

conformer: shape | relative energy (eV)
1: C1-S2-C5-C6 -91°; C5-C6-C7-O8 55°; C6-C7-O9-H20 -178°; C12-C13-C14-F15 2° | 0.000
2: C1-S2-C5-C6 -94°; C5-C6-C7-O8 -126°; C6-C7-O9-H20 -179°; C12-C13-C14-F15 117° | 0.045
3: C1-S2-C5-C6 89°; C5-C6-C7-O8 -67°; C6-C7-O9-H20 -16°; C12-C13-C14-F15 -117° | 0.178

**CS(=O)(=O)c1c(C(=O)c2cccc(/C=C/Cl)c2C#N)ccnc1O**

1: C1-S2-C5-C6 85°; C5-C6-C7-O8 -73°; C6-C7-C9-C10 157°; C12-C13-C14-C15 26°; N22-C23-O24-H35 170°; hydrogen bond O24-H···O4 1.76 Å | 0.000
2: C1-S2-C5-C6 86°; C5-C6-C7-O8 -72°; C6-C7-C9-C10 157°; C12-C13-C14-C15 -152°; N22-C23-O24-H35 170°; hydrogen bond O24-H···O3 1.77 Å | 0.059
3: C1-S2-C5-C6 84°; C5-C6-C7-O8 -67°; C6-C7-C9-C10 -34°; C12-C13-C14-C15 -161°; N22-C23-O24-H35 171°; hydrogen bond O24-H···O4 1.75 Å | 0.068
4: C1-S2-C5-C6 -128°; C5-C6-C7-O8 -84°; C6-C7-C9-C10 160°; C12-C13-C14-C15 25°; N22-C23-O24-H35 -1° | 0.073
5: C1-S2-C5-C6 80°; C5-C6-C7-O8 -83°; C6-C7-C9-C10 27°; C12-C13-C14-C15 -154°; N22-C23-O24-H35 173°; hydrogen bond O24-H···O4 1.75 Å | 0.088

**CS(=O)(=O)c1c(C(=O)c2cccc(/C=C\Cl)c2C#N)ccnc1O**

1: C1-S2-C5-C6 85°; C5-C6-C7-O8 -72°; C6-C7-C9-C10 158°; C12-C13-C14-C15 -40°; N22-C23-O24-H35 170°; hydrogen bond O24-H···O3 1.76 Å | 0.000
2: C1-S2-C5-C6 -85°; C5-C6-C7-O8 74°; C6-C7-C9-C10 -160°; C12-C13-C14-C15 -39°; N22-C23-O24-H35 -170°; hydrogen bond O24-H···O3 1.77 Å | 0.009
3: C1-S2-C5-C6 -84°; C5-C6-C7-O8 68°; C6-C7-C9-C10 28°; C12-C13-C14-C15 -38°; N22-C23-O24-H35 -171°; hydrogen bond O24-H···O4 1.75 Å | 0.021
4: C1-S2-C5-C6 -84°; C5-C6-C7-O8 71°; C6-C7-C9-C10 23°; C12-C13-C14-C15 36°; N22-C23-O24-H35 -172°; hydrogen bond O24-H···O3 1.75 Å | 0.028
5: C1-S2-C5-C6 -85°; C5-C6-C7-O8 74°; C6-C7-C9-C10 -161°; C12-C13-C14-C15 114°; N22-C23-O24-H35 -170°; hydrogen bond O24-H···O4 1.76 Å | 0.069

**CS(=O)(=O)c1c([C@@H](Br)c2ccns2)nnn1C(=O)Oc1ccco1**

1: C1-S2-C5-C6 -105°; C5-C6-C7-Br8 90°; C6-C7-C9-C10 -49°; N15-N16-C17-O18 143°; N16-C17-O19-C20 176° | 0.000
2: C1-S2-C5-C6 -98°; C5-C6-C7-Br8 86°; C6-C7-C9-C10 150°; N15-N16-C17-O18 -42°; N16-C17-O19-C20 170° | 0.006
3: C1-S2-C5-C6 -108°; C5-C6-C7-Br8 95°; C6-C7-C9-C10 -51°; N15-N16-C17-O18 147°; N16-C17-O19-C20 175° | 0.011
4: C1-S2-C5-C6 109°; C5-C6-C7-Br8 115°; C6-C7-C9-C10 -50°; N15-N16-C17-O18 -146°; N16-C17-O19-C20 -176° | 0.033
5: C1-S2-C5-C6 104°; C5-C6-C7-Br8 163°; C6-C7-C9-C10 128°; N15-N16-C17-O18 -145°; N16-C17-O19-C20 -175° | 0.062

**CS(=O)(=O)c1c(C(F)(F)F)c(NO)cc2noc(C(=O)O)c12**

1: C1-S2-C5-C6 97°; C5-C6-C7-F8 -139°; C6-C11-N12-O13 -176°; C11-N12-O13-H27 -118°; O17-C18-C19-O20 -127° | 0.000
2: C1-S2-C5-C6 -97°; C5-C6-C7-F8 135°; C6-C11-N12-O13 -160°; C11-N12-O13-H27 -123°; O17-C18-C19-O20 128° | 0.025
3: C1-S2-C5-C6 94°; C5-C6-C7-F8 -140°; C6-C11-N12-O13 -176°; C11-N12-O13-H27 -118°; O17-C18-C19-O20 50° | 0.098
4: C1-S2-C5-C6 94°; C5-C6-C7-F8 106°; C6-C11-N12-O13 161°; C11-N12-O13-H27 123°; O17-C18-C19-O20 50° | 0.123
5: C1-S2-C5-C6 41°; C5-C6-C7-F8 -105°; C6-C11-N12-O13 176°; C11-N12-O13-H27 120°; O17-C18-C19-O20 -48° | 0.187

**CS(=O)(=O)c1c(C(F)(F)F)ncn1CSc1ncccn1**

1: C1-S2-C5-C6 -84°; C5-C6-C7-F8 -79°; C12-N13-C14-S15 110°; N13-C14-S15-C16 -78°; C14-S15-C16-N17 -4° | 0.000
2: C1-S2-C5-C6 49°; C5-C6-C7-F8 29°; C12-N13-C14-S15 54°; N13-C14-S15-C16 72°; C14-S15-C16-N17 -1° | 0.092
3: C1-S2-C5-C6 89°; C5-C6-C7-F8 77°; C12-N13-C14-S15 -31°; N13-C14-S15-C16 -71°; C14-S15-C16-N17 177° | 0.112